A distorted molecule, computed positions (Å) and forces (eV/Å, ±0.009). Atoms in the order of the SMILES, hydrogens last

CC[C@H]1CCC=C[C@H]1P(C)C

Energy above the relaxed shape: 1.586 eV

30
positions, forces
C 0.691 -3.034 -0.447 -0.366 0.878 -2.604
C 1.150 -1.985 0.477 -1.634 -0.037 4.362
C 0.089 -0.922 0.895 -3.384 -2.458 -0.728
C 0.526 0.074 1.887 3.152 -0.890 2.742
C -0.524 0.958 2.486 -3.223 -4.096 -1.635
C -1.533 1.317 1.397 0.430 0.486 -1.089
C -1.508 0.864 0.099 -0.794 -0.442 2.645
C -0.620 -0.251 -0.310 2.403 2.373 0.970
P 0.656 0.417 -1.529 0.368 -0.125 -0.277
C 0.981 2.142 -0.947 -1.945 0.478 -4.001
C -0.488 0.736 -2.954 2.094 2.752 -0.243
H 1.459 -3.746 -0.670 0.364 -0.575 0.096
H 0.421 -2.592 -1.451 0.507 -0.163 0.800
H -0.217 -3.505 -0.193 -0.875 -0.798 0.884
H 1.448 -2.424 1.522 -0.157 0.492 -1.933
H 1.946 -1.454 0.102 2.127 0.948 -0.884
H -0.816 -1.504 1.389 1.627 0.751 -0.648
H 1.304 0.692 1.461 0.366 0.283 -0.284
H 1.109 -0.516 2.763 -1.239 1.242 -1.760
H -1.123 0.296 3.213 0.818 1.194 -0.571
H -0.166 1.787 2.952 1.057 2.259 1.411
H -2.231 2.085 1.709 -0.261 -0.052 -0.314
H -2.318 1.099 -0.578 0.061 0.437 -0.005
H -1.139 -0.898 -0.917 -1.246 -1.888 -1.097
H 1.657 2.190 -0.204 1.823 -0.003 2.980
H 1.530 2.638 -1.785 -0.464 -0.395 0.256
H 0.064 2.734 -0.804 0.409 -0.247 0.365
H 0.107 1.306 -3.781 -1.068 -1.232 1.332
H -0.915 -0.145 -3.311 -0.495 -1.426 -0.714
H -1.259 1.409 -2.615 -0.454 0.254 -0.058

Bond to hydrogen, length, relaxed length, force on H away from its neighbour:
C1–H12 1.071 1.090 0.623
C1–H13 1.130 1.089 -0.896
C1–H14 1.054 1.091 1.323
C2–H15 1.172 1.093 -1.948
C2–H16 1.028 1.092 2.460
C3–H17 1.184 1.098 -1.883
C4–H18 1.081 1.093 0.537
C4–H19 1.206 1.093 -2.484
C5–H20 1.151 1.095 -1.473
C5–H21 1.016 1.093 2.862
C6–H22 1.084 1.084 0.041
C7–H23 1.082 1.084 0.052
C8–H24 1.028 1.095 2.465
C10–H25 1.006 1.088 3.427
C10–H26 1.118 1.090 -0.595
C10–H27 1.101 1.090 -0.426
C11–H28 1.167 1.090 -2.089
C11–H29 1.042 1.090 1.653
C11–H30 1.078 1.090 0.465